Calculated conformers (isolated molecules, atoms numbered as in the SMILES, hydrogens last, ±0.4 kJ/mol)

C=C[C@@H](O/C=C\F)C1CC1

conformer  shape                                                                    relative energy (kJ/mol)
1          C1-C2-C3-O4 122°; C2-C3-O4-C5 -69°; C3-O4-C5-C6 165°; C2-C3-C8-C9 -156°  0.00
2          C1-C2-C3-O4 124°; C2-C3-O4-C5 -66°; C3-O4-C5-C6 -176°; C2-C3-C8-C9 88°   0.03
3          C1-C2-C3-O4 -1°; C2-C3-O4-C5 -164°; C3-O4-C5-C6 -156°; C2-C3-C8-C9 81°   1.76
4          C1-C2-C3-O4 -7°; C2-C3-O4-C5 -78°; C3-O4-C5-C6 172°; C2-C3-C8-C9 -159°   1.79
5          C1-C2-C3-O4 125°; C2-C3-O4-C5 -166°; C3-O4-C5-C6 -154°; C2-C3-C8-C9 80°  3.52

O=[N+]([O-])c1ccc(/C(CB(O)O)=N/O)cc1

conformer  shape                                                                                                                             relative energy (kJ/mol)
1          O1-N2-C4-C5 179°; C6-C7-C8-C9 23°; C7-C8-C9-B10 -98°; C8-C9-B10-O11 117°; C9-B10-O11-H21 -180°; hydrogen bond O12-H···O14 2.02 Å  0.00
2          O1-N2-C4-C5 180°; C6-C7-C8-C9 28°; C7-C8-C9-B10 -100°; C8-C9-B10-O11 -53°; C9-B10-O11-H21 -3°; hydrogen bond O11-H···O14 2.01 Å   15.69
3          O1-N2-C4-C5 179°; C6-C7-C8-C9 -153°; C7-C8-C9-B10 -104°; C8-C9-B10-O11 -151°; C9-B10-O11-H21 -178°                                24.75